**Bond strengths, computed (isolated molecules, 298.15 K, some bonds left out, ±2 kJ/mol)**

**CN(C)c1[nH]nnc1Cl**

bond,radicals formed,bond dissociation enthalpy (kJ/mol)
C-N,methyl radical ([CH3]) + C[N]c1[nH]nnc1Cl,271.3
N-H,CN(C)C1=C(Cl)N=N[N]1 + hydrogen atom ([H]),344.6
C-H,[CH2]N(C)c1[nH]nnc1Cl + hydrogen atom ([H]),380.4
C-Cl,CN(C)c1[c]nn[nH]1 + chlorine atom ([Cl]),412.2
C-N,C[N]C + Clc1[c][nH]nn1,428.7

**CN(C)C1(Cl)CCC1**

bond,radicals formed,bond dissociation enthalpy (kJ/mol)
C-N,methyl radical ([CH3]) + C[N]C1(Cl)CCC1,348.0
C-Cl,CN(C)[C]1CCC1 + chlorine atom ([Cl]),354.7
C-N,C[N]C + Cl[C]1CCC1,356.6
C-H,[CH2]N(C)C1(Cl)CCC1 + hydrogen atom ([H]),395.7
C-H,CN(C)C1(Cl)C[CH]C1 + hydrogen atom ([H]),424.0

**COCC(Br)Oc1ccccc1**

bond,radicals formed,bond dissociation enthalpy (kJ/mol)
C-O,COC[CH]Br + phenoxy radical ([O]c1ccccc1),284.6
C-Br,COC[CH]Oc1ccccc1 + bromine atom ([Br]),287.1
C-O,methoxy radical (C[O]) + [CH2]C(Br)Oc1ccccc1,347.8
C-O,methyl radical ([CH3]) + [O]CC(Br)Oc1ccccc1,350.6
C-C,[CH2]OC + Br[CH]Oc1ccccc1,357.6
C-H,CO[CH]C(Br)Oc1ccccc1 + hydrogen atom ([H]),388.2
C-H,[CH2]OCC(Br)Oc1ccccc1 + hydrogen atom ([H]),405.4
C-H,COC[C](Br)Oc1ccccc1 + hydrogen atom ([H]),408.8
C-O,COCC([O])Br + phenyl radical ([c]1ccccc1),410.7
C-H,COCC(Br)Oc1c[c]ccc1 + hydrogen atom ([H]),472.1
C-H,COCC(Br)Oc1[c]cccc1 + hydrogen atom ([H]),472.5
C-H,COCC(Br)Oc1cc[c]cc1 + hydrogen atom ([H]),475.8

**C=Cc1ccc(O)s1**

bond,radicals formed,bond dissociation enthalpy (kJ/mol)
O-H,C=Cc1ccc([O])s1 + hydrogen atom ([H]),278.1
C-H,C=[C]c1ccc(O)s1 + hydrogen atom ([H]),427.4
C-O,C=Cc1cc[c]s1 + hydroxyl radical ([OH]),463.9
C-H,[CH]=Cc1ccc(O)s1 + hydrogen atom ([H]),467.5
C-H,C=Cc1[c]cc(O)s1 + hydrogen atom ([H]),482.4
C-H,C=Cc1c[c]c(O)s1 + hydrogen atom ([H]),487.2
C-C,vinyl radical ([CH]=C) + Oc1cc[c]s1,513.3

**C=C(O)COC(F)(F)F**

bond,radicals formed,bond dissociation enthalpy (kJ/mol)
C-O,[CH2]C(=C)O + [O]C(F)(F)F,353.6
O-H,C=C([O])COC(F)(F)F + hydrogen atom ([H]),354.7
C-H,C=C(O)[CH]OC(F)(F)F + hydrogen atom ([H]),370.2
C-C,C=[C]O + [CH2]OC(F)(F)F,421.0
C-O,C=C(O)C[O] + F[C](F)F,429.4
C-O,C=[C]COC(F)(F)F + hydroxyl radical ([OH]),462.1
C-H,[CH]=C(O)COC(F)(F)F + hydrogen atom ([H]),477.0
C-F,C=C(O)CO[C](F)F + fluorine atom ([F]),536.4

**c1ccc(Cc2ncccc2C2CC2)cc1**

bond,radicals formed,bond dissociation enthalpy (kJ/mol)
C-H,[CH](c1ccccc1)c1ncccc1C1CC1 + hydrogen atom ([H]),347.6
C-C,benzyl radical ([CH2]c1ccccc1) + [c]1ncccc1C1CC1,360.6
C-C,phenyl radical ([c]1ccccc1) + [CH2]c1ncccc1C1CC1,387.6
C-H,c1ccc(Cc2ncccc2[C]2CC2)cc1 + hydrogen atom ([H]),406.7
C-H,[c]1ccc(C2CC2)c(Cc2ccccc2)n1 + hydrogen atom ([H]),449.6
C-H,[CH]1CC1c1cccnc1Cc1ccccc1 + hydrogen atom ([H]),454.7
C-H,[c]1ccnc(Cc2ccccc2)c1C1CC1 + hydrogen atom ([H]),467.8
C-H,[c]1cccc(Cc2ncccc2C2CC2)c1 + hydrogen atom ([H]),470.2
C-H,[c]1ccccc1Cc1ncccc1C1CC1 + hydrogen atom ([H]),471.0
C-H,[c]1ccc(Cc2ncccc2C2CC2)cc1 + hydrogen atom ([H]),472.0
C-H,[c]1cnc(Cc2ccccc2)c(C2CC2)c1 + hydrogen atom ([H]),473.2
C-C,[c]1cccnc1Cc1ccccc1 + [CH]1CC1,473.3

**C=CCC1OC1C1CC1**

bond,radicals formed,bond dissociation enthalpy (kJ/mol)
C-C,allyl radical ([CH2]C=C) + [CH]1OC1C1CC1,343.2
C-H,C=C[CH]C1OC1C1CC1 + hydrogen atom ([H]),354.4
C-C,vinyl radical ([CH]=C) + [CH2]C1OC1C1CC1,409.7
C-H,C=CCC1O[C]1C1CC1 + hydrogen atom ([H]),423.9
C-H,C=CC[C]1OC1C1CC1 + hydrogen atom ([H]),428.9
C-C,C=CCC1[CH]O1 + [CH]1CC1,442.2
C-H,C=CCC1OC1[C]1CC1 + hydrogen atom ([H]),443.7
C-H,C=[C]CC1OC1C1CC1 + hydrogen atom ([H]),453.3
C-H,C=CCC1OC1C1[CH]C1 + hydrogen atom ([H]),457.0
C-H,[CH]=CCC1OC1C1CC1 + hydrogen atom ([H]),464.8